**Isomers, computed (gas phase, 298.15 K, machine-learned potential, ±1 kJ/mol)**

C5H10N2O3

isomer              relative enthalpy (kJ/mol)
COC/C(=N\O)NC(C)=O  11
COC/C(=N/O)NC(C)=O  0

C7H14BNO2

isomer                    relative enthalpy (kJ/mol)
C=C[C@@H](N/C=C/CC)B(O)O  5
C=C[C@@H](N/C=C\CC)B(O)O  0

C4H7ClO3

isomer               relative enthalpy (kJ/mol)
CO[C@@](O)(C=O)CCl   109
O=C(CO)[C@@H](O)CCl  74
CO[C@@](O)(Cl)CC=O   79
CC(=O)CC(O)(O)Cl     0
CC(=O)C(O)(O)CCl     26

C13H27BO2Si

isomer                                         relative enthalpy (kJ/mol)
C[Si](C)(C)OB(O)[C@@H]1CC[C@H]2CCCC[C@@H]2C1   0
C[Si](C)(C)OB(O)[C@@H]1CC[C@@H]2CCCC[C@@H]2C1  13
C[Si](C)(C)OB(O)[C@@H]1CC[C@H]2CCCC[C@H]2C1    12
C[Si](C)(C)OB(O)[C@@H]1CC[C@@H]2CCCC[C@H]2C1   0